Calculated positions (Å) and forces (eV/Å, ±0.009), distorted molecules. Atoms in the order of the SMILES, hydrogens last

OC[C@H](C[C@@H]1CO1)Oc1ccccc1

Energy above the relaxed shape: 10.15 eV

atom x y z Fx Fy Fz
O1 1.80 -2.56 1.63 -4.64 -1.40 -1.30
C2 0.39 -1.89 1.67 7.13 2.07 -2.17
C3 0.19 -1.22 0.33 5.00 7.53 6.72
C4 1.47 -0.03 0.13 3.46 -8.02 2.21
C5 1.84 0.78 1.28 0.30 -1.49 2.66
C6 3.19 1.24 1.63 0.26 -6.03 -2.11
O7 2.59 0.01 2.43 -0.08 2.93 -2.46
O8 -0.87 -0.39 0.45 0.77 -2.57 4.64
C9 -1.38 0.17 -0.52 -7.67 3.42 -5.63
C10 -1.11 -0.03 -2.00 20.66 -14.66 27.10
C11 -1.66 0.41 -2.80 -20.01 16.68 -28.41
C12 -3.00 1.35 -2.71 7.24 -5.70 6.99
C13 -3.37 1.34 -1.42 -2.09 1.47 2.15
C14 -2.66 0.79 -0.27 2.70 -0.34 -4.09
H15 2.45 -2.04 2.01 1.36 2.25 1.21
H16 0.29 -1.36 2.56 -0.03 1.62 1.10
H17 -0.22 -2.62 1.68 -4.21 -5.63 0.39
H18 0.26 -1.81 -0.41 -0.07 -4.32 -5.43
H19 2.47 -0.75 -0.15 -2.51 1.99 0.60
H20 1.32 0.53 -0.65 -1.31 2.95 -4.39
H21 0.97 1.23 1.73 0.13 0.80 0.25
H22 3.31 2.04 2.21 0.58 2.79 1.92
H23 4.09 0.80 1.02 -1.97 1.38 1.12
H24 -0.07 -0.63 -2.12 -2.38 1.12 -0.15
H25 -1.43 0.42 -3.91 0.23 -0.64 1.44
H26 -3.49 1.66 -3.45 -3.49 2.39 -5.78
H27 -4.35 1.85 -1.15 1.16 -0.64 -0.31
H28 -3.10 0.85 0.66 -0.51 0.07 1.74

CN(C)C/C=C/c1ccco1

Energy above the relaxed shape: 7.84 eV

atom x y z Fx Fy Fz
C1 -0.13 -2.53 1.13 10.25 10.87 -12.72
N2 -0.61 -2.54 -0.32 -2.55 11.29 8.93
C3 -0.64 -3.61 -1.01 -0.96 -5.25 0.98
C4 -0.18 -1.35 -0.97 2.11 -1.88 -3.17
C5 -0.38 0.09 -0.59 -1.37 -2.85 -0.07
C6 0.70 0.86 -0.48 -2.10 3.75 2.64
C7 0.34 2.28 0.22 4.85 -0.44 -3.81
C8 1.34 3.35 0.32 -9.30 -1.48 2.46
C9 0.38 4.42 0.94 6.70 -1.32 -2.24
C10 -0.79 3.93 0.71 -5.76 9.07 3.17
O11 -0.98 2.82 0.28 2.38 -9.08 -2.37
H12 -0.24 -1.45 1.52 0.54 -1.62 -0.77
H13 1.06 -2.84 1.11 -2.38 0.82 0.27
H14 -0.54 -3.02 1.68 -8.63 -10.57 10.56
H15 -1.15 -4.24 -0.32 -0.59 -1.90 -0.19
H16 -1.20 -3.47 -1.84 -1.10 -0.21 -3.27
H17 0.34 -3.84 -0.96 4.08 -2.82 -2.07
H18 -0.71 -1.57 -2.02 1.73 1.07 1.44
H19 1.04 -1.51 -0.97 -1.98 0.65 -0.97
H20 -1.50 0.31 -0.47 1.97 0.58 0.20
H21 1.78 0.59 -0.60 -1.42 0.23 0.16
H22 2.34 3.27 0.35 3.16 -0.29 0.02
H23 0.86 5.34 1.05 -0.62 1.53 0.79
H24 -1.75 4.47 0.88 0.99 -0.17 0.04

C/C=C\C=C\Cc1ccccc1

Energy above the relaxed shape: 2.12 eV

atom x y z Fx Fy Fz
C1 -1.08 -0.09 -3.30 0.60 3.38 3.31
C2 -1.09 1.47 -3.02 -0.52 -4.60 -1.50
C3 -0.78 2.00 -1.91 1.76 2.60 5.11
C4 -0.28 1.40 -0.60 -1.11 -4.87 -5.21
C5 -0.01 2.05 0.46 0.66 -0.60 4.45
C6 0.40 1.41 1.81 5.30 -1.43 -4.71
C7 0.58 -0.13 1.61 -2.60 1.67 2.84
C8 -0.53 -0.92 2.09 0.93 2.30 -1.20
C9 -0.40 -2.25 1.99 -3.66 -2.82 1.18
C10 0.68 -2.95 1.58 4.58 3.61 -1.35
C11 1.87 -2.15 1.23 -4.36 1.48 1.16
C12 1.76 -0.71 1.29 0.67 -2.61 -0.39
H13 -0.44 -0.23 -4.08 1.80 -0.80 -2.38
H14 -2.05 -0.36 -3.54 -1.89 -0.91 -0.41
H15 -0.69 -0.57 -2.40 -0.36 -0.26 -0.42
H16 -1.48 2.05 -3.77 -0.62 1.24 -1.65
H17 -0.82 3.09 -1.76 -0.20 -0.38 -0.50
H18 -0.16 0.23 -0.64 -0.19 2.51 0.32
H19 -0.13 3.06 0.50 -0.28 2.76 -0.06
H20 -0.21 1.59 2.58 -2.42 0.91 2.72
H21 1.48 1.83 2.04 -2.01 -0.54 -0.13
H22 -1.51 -0.47 2.38 1.12 -0.21 -0.20
H23 -1.30 -2.87 2.27 1.02 0.71 -0.28
H24 0.75 -3.95 1.40 -0.25 -2.28 0.02
H25 2.75 -2.55 0.89 1.91 -1.21 -0.61
H26 2.64 -0.14 1.05 0.13 0.34 -0.11

CC(=O)/C=C/c1cccs1

Energy above the relaxed shape: 4.76 eV

atom x y z Fx Fy Fz
C1 -2.50 2.05 1.87 0.48 -2.50 1.60
C2 -2.17 0.88 0.96 -8.15 -0.38 -2.62
O3 -3.20 0.30 0.36 3.56 1.43 2.27
C4 -0.88 0.61 0.55 4.02 -0.54 -0.31
C5 -0.54 -0.49 -0.24 2.89 2.83 -0.12
C6 0.86 -0.70 -0.81 0.45 -1.26 1.51
C7 1.36 -1.94 -1.44 -6.20 3.67 2.10
C8 2.70 -2.06 -1.41 1.71 -0.26 -2.37
C9 3.41 -0.95 -0.89 -21.98 -4.78 4.74
S10 2.26 0.21 -0.20 0.16 -1.45 -1.21
H11 -1.98 1.76 2.82 -1.07 0.76 -0.41
H12 -2.09 2.94 1.57 2.10 2.21 -1.11
H13 -3.53 2.40 1.92 -0.29 -1.31 0.35
H14 -0.18 1.43 0.96 -0.38 -1.82 -0.97
H15 -1.31 -1.09 -0.63 -0.86 -0.78 -0.13
H16 0.38 -2.42 -1.78 2.29 -0.66 -0.08
H17 2.99 -2.81 -2.19 1.08 0.67 1.43
H18 4.18 -0.81 -1.10 20.18 4.18 -4.67

C=C(C)C(=O)CC(=O)OC

Energy above the relaxed shape: 8.02 eV

atom x y z Fx Fy Fz
C1 -0.50 1.89 -0.82 2.60 -8.18 -0.89
C2 0.73 1.25 -0.62 -0.49 6.39 2.63
C3 1.97 2.15 0.09 -2.72 -0.92 -5.99
C4 1.03 -0.09 -0.85 1.79 -2.97 -1.58
O5 2.17 -0.54 -0.79 1.00 0.64 0.79
C6 0.08 -1.08 -1.39 -1.63 -1.70 4.04
C7 -1.10 -1.29 -0.43 24.24 -0.39 5.32
O8 -2.11 -1.26 -0.51 -26.36 0.70 -4.02
O9 -0.72 -1.50 1.18 17.42 2.97 -16.92
C10 -1.59 -1.61 1.88 -11.63 -3.46 16.06
H11 -0.75 2.76 -0.44 -0.96 4.23 1.31
H12 -1.28 1.10 -1.05 0.30 1.64 -0.25
H13 2.77 2.12 -0.63 0.30 -0.07 0.29
H14 2.23 1.86 0.99 1.30 -2.29 4.07
H15 1.67 3.15 0.22 -0.87 1.49 -0.29
H16 -0.40 -0.78 -2.22 -1.37 1.02 -3.19
H17 0.41 -2.11 -1.46 1.06 0.25 -0.36
H18 -2.18 -2.55 1.82 -0.52 0.11 0.13
H19 -2.23 -0.78 2.19 -0.59 0.57 -0.35
H20 -0.84 -1.76 2.93 -2.88 -0.03 -0.79

CC(=O)/C=C(/O)CC(N)=O

Energy above the relaxed shape: 1.25 eV

atom x y z Fx Fy Fz
C1 -0.08 1.21 2.79 4.68 -0.14 1.54
C2 -0.24 0.73 1.45 4.15 -1.54 -0.75
O3 -1.31 0.60 1.00 -4.63 -0.35 -2.12
C4 1.00 0.24 0.72 0.61 1.11 -0.81
C5 1.12 0.10 -0.66 -2.96 0.64 5.56
O6 2.21 -0.36 -1.14 2.89 -0.22 0.12
C7 -0.06 0.26 -1.48 0.64 1.82 -3.61
C8 -0.52 -1.06 -1.90 0.55 -4.06 -2.08
N9 -1.64 -1.50 -1.32 -1.94 -1.84 1.14
O10 0.12 -1.80 -2.70 -0.73 1.90 1.43
H11 0.56 2.11 2.79 -0.13 -0.30 0.11
H12 0.47 0.44 3.41 -0.47 0.83 -0.76
H13 -0.94 1.42 3.27 -3.04 0.66 1.23
H14 1.94 0.19 1.28 -0.35 -0.15 0.04
H15 2.10 -0.63 -2.03 -0.30 -0.68 -1.89
H16 -0.87 0.87 -1.13 -0.02 0.24 0.79
H17 0.30 0.74 -2.43 -0.43 -0.37 0.69
H18 -2.03 -0.93 -0.57 0.24 -0.44 -0.42
H19 -1.98 -2.53 -1.37 1.24 2.88 -0.20